Calculated conformers (isolated molecules, atoms numbered as in the SMILES, hydrogens last, machine-learned potential, ±0.1 kcal/mol):

CCN(C(C)=O)[C@]12CCCC[C@@H]1CCNC2

{"conformer": "1", "shape": "C1-C2-N3-C4 76°; C2-N3-C4-C5 13°; C2-N3-C7-C8 112°; N3 on C7 axial; C16 on C7 equatorial; C13 on C12 equatorial; N3 on C7 axial; C8 on C7 equatorial; C11 on C12 equatorial", "relative_energy_kcal_per_mol": 0.00}
{"conformer": "2", "shape": "C1-C2-N3-C4 107°; C2-N3-C4-C5 -32°; C2-N3-C7-C8 161°; N3 on C7 axial; C16 on C7 equatorial; C13 on C12 equatorial; N3 on C7 axial; C8 on C7 equatorial; C11 on C12 equatorial", "relative_energy_kcal_per_mol": 1.82}
{"conformer": "3", "shape": "C1-C2-N3-C4 82°; C2-N3-C4-C5 20°; C2-N3-C7-C8 -34°; N3 on C7 axial; C16 on C7 equatorial; C13 on C12 equatorial; N3 on C7 axial; C8 on C7 equatorial; C11 on C12 equatorial; hydrogen bond N15-H···O6 2.20 Å", "relative_energy_kcal_per_mol": 2.79}
{"conformer": "4", "shape": "C1-C2-N3-C4 -82°; C2-N3-C4-C5 -20°; C2-N3-C7-C8 -96°", "relative_energy_kcal_per_mol": 4.00}
{"conformer": "5", "shape": "C1-C2-N3-C4 -72°; C2-N3-C4-C5 -26°; C2-N3-C7-C8 142°", "relative_energy_kcal_per_mol": 4.13}

CCN(C(C)=O)c1cnsc1

{"conformer": "1", "shape": "C1-C2-N3-C4 87°; C2-N3-C4-C5 -180°; C2-N3-C7-C8 -76°", "relative_energy_kcal_per_mol": 0.00}
{"conformer": "2", "shape": "C1-C2-N3-C4 -95°; C2-N3-C4-C5 -3°; C2-N3-C7-C8 0°", "relative_energy_kcal_per_mol": 0.49}
{"conformer": "3", "shape": "C1-C2-N3-C4 -93°; C2-N3-C4-C5 -4°; C2-N3-C7-C8 175°", "relative_energy_kcal_per_mol": 1.46}

CCN(C(C)=O)c1nnn(CS[C@H]2C[C@H](CN)CCN2)n1

{"conformer": "1", "shape": "C1-C2-N3-C4 -83°; C2-N3-C4-C5 176°; C2-N3-C7-N8 -12°; N9-N10-C11-S12 -99°; N10-C11-S12-C13 87°; S12 on C13 axial; C16 on C15 equatorial; hydrogen bond N20-H···N9 2.27 Å", "relative_energy_kcal_per_mol": 0.00}
{"conformer": "2", "shape": "C1-C2-N3-C4 84°; C2-N3-C4-C5 -176°; C2-N3-C7-N8 -165°; N9-N10-C11-S12 89°; N10-C11-S12-C13 -66°; S12 on C13 axial; C16 on C15 equatorial", "relative_energy_kcal_per_mol": 0.17}
{"conformer": "3", "shape": "C1-C2-N3-C4 87°; C2-N3-C4-C5 -179°; C2-N3-C7-N8 4°; N9-N10-C11-S12 -96°; N10-C11-S12-C13 -65°; S12 on C13 axial; C16 on C15 equatorial", "relative_energy_kcal_per_mol": 0.51}
{"conformer": "4", "shape": "C1-C2-N3-C4 -88°; C2-N3-C4-C5 -179°; C2-N3-C7-N8 0°; N9-N10-C11-S12 94°; N10-C11-S12-C13 -63°; S12 on C13 axial; C16 on C15 equatorial", "relative_energy_kcal_per_mol": 0.55}
{"conformer": "5", "shape": "C1-C2-N3-C4 86°; C2-N3-C4-C5 -178°; C2-N3-C7-N8 -178°; N9-N10-C11-S12 -102°; N10-C11-S12-C13 -78°; S12 on C13 equatorial; C16 on C15 axial", "relative_energy_kcal_per_mol": 4.88}

CCN(C(C)=O)c1nnn(CS[C@H]2C[C@@H](CN)CCN2)n1

{"conformer": "1", "shape": "C1-C2-N3-C4 90°; C2-N3-C4-C5 174°; C2-N3-C7-N8 -44°; N9-N10-C11-S12 -126°; N10-C11-S12-C13 73°; S12 on C13 equatorial; C16 on C15 equatorial", "relative_energy_kcal_per_mol": 0.00}
{"conformer": "2", "shape": "C1-C2-N3-C4 -82°; C2-N3-C4-C5 174°; C2-N3-C7-N8 -15°; N9-N10-C11-S12 -119°; N10-C11-S12-C13 76°; S12 on C13 equatorial; C16 on C15 equatorial", "relative_energy_kcal_per_mol": 0.25}
{"conformer": "3", "shape": "C1-C2-N3-C4 93°; C2-N3-C4-C5 175°; C2-N3-C7-N8 -20°; N9-N10-C11-S12 -111°; N10-C11-S12-C13 95°; S12 on C13 equatorial; C16 on C15 equatorial", "relative_energy_kcal_per_mol": 0.42}
{"conformer": "4", "shape": "C1-C2-N3-C4 85°; C2-N3-C4-C5 -177°; C2-N3-C7-N8 11°; N9-N10-C11-S12 -93°; N10-C11-S12-C13 86°; S12 on C13 equatorial; C16 on C15 equatorial; hydrogen bond N20-H···N9 2.27 Å", "relative_energy_kcal_per_mol": 2.25}
{"conformer": "5", "shape": "C1-C2-N3-C4 -92°; C2-N3-C4-C5 -175°; C2-N3-C7-N8 21°; N9-N10-C11-S12 -92°; N10-C11-S12-C13 -61°; S12 on C13 equatorial; C16 on C15 equatorial", "relative_energy_kcal_per_mol": 2.65}

CCN([C@H](F)[C@H](Br)Cc1ccnnc1)[C@@]1(OC)C[C@H]1NC(C)=O

{"conformer": "1", "shape": "C1-C2-N3-C4 112°; C2-N3-C4-F5 57°; N3-C4-C6-Br7 -63°; C4-C6-C8-C9 59°; C6-C8-C9-C10 -82°", "relative_energy_kcal_per_mol": 0.00}
{"conformer": "2", "shape": "C1-C2-N3-C4 -84°; C2-N3-C4-F5 -71°; N3-C4-C6-Br7 -71°; C4-C6-C8-C9 -177°; C6-C8-C9-C10 72°", "relative_energy_kcal_per_mol": 3.58}
{"conformer": "3", "shape": "C1-C2-N3-C4 -165°; C2-N3-C4-F5 -63°; N3-C4-C6-Br7 -68°; C4-C6-C8-C9 -83°; C6-C8-C9-C10 117°", "relative_energy_kcal_per_mol": 9.36}
{"conformer": "4", "shape": "C1-C2-N3-C4 -167°; C2-N3-C4-F5 141°; N3-C4-C6-Br7 -156°; C4-C6-C8-C9 -62°; C6-C8-C9-C10 -95°", "relative_energy_kcal_per_mol": 9.95}
{"conformer": "5", "shape": "C1-C2-N3-C4 66°; C2-N3-C4-F5 -78°; N3-C4-C6-Br7 -68°; C4-C6-C8-C9 -85°; C6-C8-C9-C10 -67°", "relative_energy_kcal_per_mol": 10.22}

CCN([C@H](F)[C@@H](Br)Cc1ccnnc1)[C@]1(OC)C[C@H]1NC(C)=O

{"conformer": "1", "shape": "C1-C2-N3-C4 -81°; C2-N3-C4-F5 -77°; N3-C4-C6-Br7 177°; C4-C6-C8-C9 176°; C6-C8-C9-C10 -28°", "relative_energy_kcal_per_mol": 0.00}
{"conformer": "2", "shape": "C1-C2-N3-C4 -84°; C2-N3-C4-F5 -67°; N3-C4-C6-Br7 109°; C4-C6-C8-C9 65°; C6-C8-C9-C10 66°", "relative_energy_kcal_per_mol": 1.00}
{"conformer": "3", "shape": "C1-C2-N3-C4 -83°; C2-N3-C4-F5 -66°; N3-C4-C6-Br7 168°; C4-C6-C8-C9 -57°; C6-C8-C9-C10 94°", "relative_energy_kcal_per_mol": 1.08}
{"conformer": "4", "shape": "C1-C2-N3-C4 143°; C2-N3-C4-F5 31°; N3-C4-C6-Br7 56°; C4-C6-C8-C9 166°; C6-C8-C9-C10 98°", "relative_energy_kcal_per_mol": 1.12}
{"conformer": "5", "shape": "C1-C2-N3-C4 98°; C2-N3-C4-F5 -56°; N3-C4-C6-Br7 69°; C4-C6-C8-C9 64°; C6-C8-C9-C10 63°", "relative_energy_kcal_per_mol": 2.29}